Geometry and vibrations of Nc1ccc(/C=C(\O)CCc2ccccc2)cc1, C16H17NO (computed, gas phase, Å, at the energy minimum):

Harmonic vibrations (cm^-1): 17, 25, 33, 58, 70, 85, 144, 153, 219, 274, 301, 314, 333, 358, 380, 411, 413, 439, 476, 499, 510, 525, 570, 595, 629, 639, 648, 675, 712, 731, 764, 778, 789, 809, 835, 840, 860, 862, 884, 920, 955, 962, 969, 978, 987, 1003, 1019, 1030, 1034, 1050, 1090, 1098, 1144, 1150, 1171, 1183, 1198, 1198, 1223, 1232, 1237, 1305, 1316, 1324, 1336, 1349, 1359, 1364, 1377, 1413, 1464, 1480, 1488, 1497, 1533, 1556, 1622, 1632, 1654, 1656, 1674, 1726, 3045, 3054, 3098, 3112, 3163, 3165, 3167, 3172, 3181, 3183, 3184, 3185, 3192, 3204, 3564, 3667, 3759
Zero-point energy: 770 kJ/mol
Entropy at 298.15 K (vibrations below 60 cm^-1 counted as 60): 538.0 J/(mol K)
Rotational constants (GHz): 0.732, 0.243, 0.199

35
Nc1ccc(/C=C(\O)CCc2ccccc2)cc1 C16H17NO
N -5.305 0.849 1.053
C -4.051 0.264 0.856
C -3.440 -0.474 1.869
C -2.168 -1.004 1.686
C -1.459 -0.807 0.497
C -0.104 -1.342 0.288
C 0.911 -1.194 1.150
O 0.812 -0.525 2.337
C 2.310 -1.640 0.888
C 3.249 -0.446 0.634
C 2.813 0.353 -0.562
C 3.206 -0.018 -1.847
C 2.740 0.669 -2.963
C 1.868 1.741 -2.806
C 1.471 2.122 -1.529
C 1.941 1.432 -0.417
C -2.087 -0.071 -0.514
C -3.357 0.455 -0.342
H -5.818 1.017 0.204
H -5.876 0.380 1.736
H -3.966 -0.644 2.799
H -1.734 -1.612 2.470
H 0.118 -1.812 -0.660
H -0.073 -0.150 2.400
H 2.312 -2.300 0.022
H 2.674 -2.206 1.748
H 3.264 0.187 1.521
H 4.261 -0.824 0.482
H 3.885 -0.853 -1.975
H 3.060 0.370 -3.951
H 1.506 2.278 -3.671
H 0.794 2.955 -1.398
H 1.624 1.725 0.576
H -1.562 0.098 -1.445
H -3.817 1.027 -1.138